# Heats of reaction (computed, isolated molecules, 298.15 K, from a machine-learned potential, ±0.03 eV)

reaction: type, ΔH (eV)
- CC(=O)Nc1cccnc1C(N)=O + C = CC + NC(=O)c1ncccc1NC=O: exchange of groups with methane, 0.396
- CC(=O)Nc1cccnc1C(N)=O + O = CC(=O)O + NC(=O)c1ncccc1N: hydrolysis of the C(=O)-N bond, 0.111
- O=Cc1ccc(C(=O)O)nc1 + CO = COC(=O)c1ccc(C=O)cn1 + O: esterification with methanol, -0.099
- O=Cc1nnon1 + CO = COC(O)c1nnon1: addition of methanol to the carbonyl group, -0.620
- O=Cc1nnon1 + CN = CN=Cc1nnon1 + O: imine formation with methylamine, -0.403